# Enthalpies of homolysis of Nc1cc(Br)ccn1 (calculated, gas phase, 298.15 K, from a machine-learned potential, ±1.9 kJ/mol)

bond  radicals formed                         enthalpy of homolysis (kJ/mol)
C-N   [NH2] (amino radical) + Brc1c[c]ncc1    442
C-Br  Nc1c[c]ccn1 + [Br] (bromine atom)       341
N-H   [NH]c1cc(Br)ccn1 + [H] (hydrogen atom)  402
C-H   Nc1[c]c(Br)ccn1 + [H] (hydrogen atom)   478
C-H   Nc1cc(Br)[c]cn1 + [H] (hydrogen atom)   485
C-H   Nc1cc(Br)c[c]n1 + [H] (hydrogen atom)   450